Electron affinities of radicals, calculated (isolated molecules, 298.15 K, ±0.02 eV):

| radical | anion | electron affinity (eV) |
| --- | --- | --- |
| [NH]C(=O)C(Br)CBr | [NH-]C(=O)C(Br)CBr | 3.498 |
| [C]#Cc1ccc2ccc(C(C)=O)cc2n1 | [C-]#Cc1ccc2ccc(C(C)=O)cc2n1 | 3.721 |
| C#Cc1ccc2ccc(C([CH2])=O)cc2n1 | C#Cc1ccc2ccc(C([CH2-])=O)cc2n1 | 2.279 |
| [CH2]S(=O)(=O)c1cccc2ccc(CN)cc12 | [CH2-]S(=O)(=O)c1cccc2ccc(CN)cc12 | 2.491 |
| CS(=O)(=O)c1cccc2ccc(C[NH])cc12 | CS(=O)(=O)c1cccc2ccc(C[NH-])cc12 | 1.489 |
| CC([CH]C(=O)O)OC(=O)CBr | CC([CH-]C(=O)O)OC(=O)CBr | 2.497 |
| CC(CC([O])=O)OC(=O)CBr | CC(CC(=O)[O-])OC(=O)CBr | 3.796 |
| CC(CC(=O)O)OC(=O)[CH]Br | CC(CC(=O)O)OC(=O)[CH-]Br | 2.170 |
| CCOC(=O)[C](N)C(C)C | CCOC(=O)[C-](N)C(C)C | 0.992 |
| CCOC(=O)C([NH])C(C)C | CCOC(=O)C([NH-])C(C)C | 1.240 |